A relaxed molecule: calculated positions (Å); atoms in the order of the SMILES, hydrogens last

atom x y z
C1 0.950 2.565 0.854
S2 0.660 1.448 2.222
O3 -0.771 1.655 2.622
C4 0.685 -0.102 1.288
C5 -0.576 -0.284 0.408
C6 -1.577 -1.185 1.128
O7 -1.877 -2.287 0.758
O8 -2.082 -0.659 2.242
C9 -0.197 -0.761 -0.952
C10 -0.379 -1.883 -1.689
C11 0.299 -1.656 -2.934
C12 0.841 -0.420 -2.855
O13 0.552 0.150 -1.650
H14 0.838 3.569 1.256
H15 0.227 2.392 0.061
H16 1.965 2.414 0.491
H17 1.592 -0.090 0.685
H18 0.772 -0.897 2.028
H19 -1.064 0.690 0.302
H20 -1.717 0.240 2.411
H21 -0.930 -2.749 -1.378
H22 0.367 -2.329 -3.769
H23 1.425 0.178 -3.529

Bonds of each atom but hydrogen, with their lengths:
C1: S2 1.790, H14 1.087, H15 1.087, H16 1.088
S2: C1 1.790, O3 1.500, C4 1.810
O3: S2 1.500
C4: S2 1.810, C5 1.548, H17 1.089, H18 1.090
C5: C4 1.548, C6 1.527, C9 1.490, H19 1.095
C6: C5 1.527, O7 1.201, O8 1.331
O7: C6 1.201
O8: C6 1.331, H20 0.985
C9: C5 1.490, C10 1.355, O13 1.370
C10: C9 1.355, C11 1.436, H21 1.073
C11: C10 1.436, C12 1.352, H22 1.075
C12: C11 1.352, O13 1.364, H23 1.074
O13: C9 1.370, C12 1.364

Double bonds: S2=O3, C6=O7
Aromatic bonds: C9:C10, C9:O13, C10:C11, C11:C12, C12:O13

SMILES: C[S@@](=O)C[C@H](C(=O)O)c1ccco1